**Conformers, computed (isolated molecules, atoms numbered as in the SMILES, hydrogens last, ±0.1 kcal/mol)**

**C1CC[C@@]23COCC[C@@H]2CC[C@H]3C1**

conformer  shape                    ΔE (kcal/mol)
1          differs in other angles  0.00
2          differs in other angles  1.72
3          differs in other angles  2.39
4          differs in other angles  6.44

**C1CC[C@@]23COCC[C@H]2CC[C@@H]3C1**

conformer  shape                                                                                                                   ΔE (kcal/mol)
1          C5 on C4 axial; C9 on C4 equatorial; C11 on C12 equatorial; C3 on C4 axial; C12 on C4 equatorial; C10 on C9 equatorial  0.00
2          differs in other angles                                                                                                 2.08
3          differs in other angles                                                                                                 4.57

**C1CC[C@@]23COCC[C@H]2CC[C@H]3C1**

conformer  shape                                                                                                              ΔE (kcal/mol)
1          C5 on C4 axial; C9 on C4 equatorial; C11 on C12 axial; C3 on C4 axial; C12 on C4 equatorial; C10 on C9 equatorial  0.00
2          differs in other angles                                                                                            4.72

**C1CC[C@@]23COCCC[C@@H]2C[C@H]3C1**

conformer  shape                                              ΔE (kcal/mol)
1          C5 on C4 axial; C10 on C4 axial; C11 on C12 axial  0.00
2          differs in other angles                            1.31
3          differs in other angles                            2.04
4          differs in other angles                            3.65
5          differs in other angles                            3.93

**C1CC[C@@]23COCCC[C@H]2C[C@H]3C1**

conformer  shape                                              ΔE (kcal/mol)
1          C5 on C4 axial; C10 on C4 axial; C11 on C12 axial  0.00
2          C5 on C4 axial; C10 on C4 axial; C11 on C12 axial  1.27
3          differs in other angles                            2.91
4          C5 on C4 axial; C10 on C4 axial; C11 on C12 axial  6.08

**C1CC[C@@]23COCN[C@@H]2CCOC[C@@H]3C1**

conformer  shape                                                                                                              ΔE (kcal/mol)
1          hydrogen bond N8-H···O12 2.12 Å                                                                                    0.00
2          C5 on C4 axial; C9 on C4 equatorial; C13 on C14 equatorial; C3 on C4 axial; C14 on C4 equatorial; C10 on C9 axial  3.85
3          C5 on C4 axial; C9 on C4 equatorial; C13 on C14 equatorial; C3 on C4 axial; C14 on C4 equatorial; C10 on C9 axial  5.03
4          C5 on C4 axial; C9 on C4 equatorial; C13 on C14 equatorial; C3 on C4 axial; C14 on C4 equatorial; C10 on C9 axial  6.53